Proton affinities of CC(N)N(C)C, calculated (isolated molecules, 298.15 K, machine-learned potential, ±1.8 kJ/mol):

ion formed,atom,proton affinity (kJ/mol)
CC(N)[NH+](C)C,N,976
CC([NH3+])N(C)C,N,932